# Calculated bond dissociation enthalpies (isolated molecules, 298.15 K, from a machine-learned potential, ±0.5 kcal/mol)

## CC(=O)NCN(C)C(C)=O

bond,radicals formed,bond dissociation enthalpy (kcal/mol)
N-H,CC(=O)[N]CN(C)C(C)=O + [H] (hydrogen atom),110.1
C-N,C[C]=O (acetyl radical) + CC(=O)N(C)C[NH],99.2
C-H,[CH2]C(=O)N(C)CNC(C)=O + [H] (hydrogen atom),98.6
C-H,[CH2]C(=O)NCN(C)C(C)=O + [H] (hydrogen atom),98.4
C-H,CC(=O)N[CH]N(C)C(C)=O + [H] (hydrogen atom),95.6
C-N,C[N]CNC(C)=O + C[C]=O (acetyl radical),93.2
C-H,[CH2]N(CNC(C)=O)C(C)=O + [H] (hydrogen atom),92.8
C-N,CC([NH])=O + [CH2]N(C)C(C)=O,91.8
C-N,CC(=O)[N]CNC(C)=O + [CH3] (methyl radical),91.3
C-C,[CH3] (methyl radical) + CC(=O)N(C)CN[C]=O,89.0
C-C,CC(=O)NCN(C)[C]=O + [CH3] (methyl radical),87.8
C-N,[CH2]NC(C)=O + C[N]C(C)=O,87.7

## CC(=O)OCC(=O)N(C)C

bond,radicals formed,bond dissociation enthalpy (kcal/mol)
C-O,C[C]=O (acetyl radical) + CN(C)C(=O)C[O],99.8
C-H,[CH2]C(=O)OCC(=O)N(C)C + [H] (hydrogen atom),99.0
C-C,[CH3] (methyl radical) + CN(C)C(=O)CO[C]=O,95.9
C-H,CC(=O)O[CH]C(=O)N(C)C + [H] (hydrogen atom),94.0
C-H,[CH2]N(C)C(=O)COC(C)=O + [H] (hydrogen atom),92.4
C-N,CC(=O)OC[C]=O + C[N]C,90.9
C-N,C[N]C(=O)COC(C)=O + [CH3] (methyl radical),87.9
C-O,CC([O])=O + [CH2]C(=O)N(C)C,84.0
C-C,[CH2]OC(C)=O + CN(C)[C]=O,82.7